Bond dissociation enthalpies, computed (isolated molecules, 298.15 K, some bonds left out, machine-learned potential, ±2 kJ/mol)

**CC(=O)N1CCN(CO)CC1**

bond: radicals formed | bond dissociation enthalpy (kJ/mol)
C-N: CC(=O)N1CC[N]CC1 + [CH2]O | 345.7
C-C: [CH3] + O=[C]N1CCN(CO)CC1 | 360.6
C-N: C[C]=O + OCN1CC[N]CC1 | 383.1
C-O: [CH2]N1CCN(C(C)=O)CC1 + [OH] | 383.7
C-H: CC(=O)N1[CH]CN(CO)CC1 + [H] | 389.5
C-H: CC(=O)N1C[CH]N(CO)CC1 + [H] | 392.3
C-H: CC(=O)N1CCN([CH]O)CC1 + [H] | 398.8
C-H: [CH2]C(=O)N1CCN(CO)CC1 + [H] | 414.9
O-H: CC(=O)N1CCN(C[O])CC1 + [H] | 439.9

**CC(C)(C)C(O)C(=O)OCC(F)(F)F**

C-C: C[C](C)C + O=C([CH]O)OCC(F)(F)F | 302.9
C-H: CC(C)(C)[C](O)C(=O)OCC(F)(F)F + [H] | 349.1
C-C: [CH3] + C[C](C)C(O)C(=O)OCC(F)(F)F | 363.5
C-O: CC(C)(C)[CH]C(=O)OCC(F)(F)F + [OH] | 375.1
C-C: CC(C)(C)[CH]O + O=[C]OCC(F)(F)F | 382.7
C-C: [CH2]OC(=O)C(O)C(C)(C)C + F[C](F)F | 403.7
C-O: CC(C)(C)C(O)[C]=O + [O]CC(F)(F)F | 417.1
C-H: CC(C)(C)C(O)C(=O)O[CH]C(F)(F)F + [H] | 420.4
C-H: [CH2]C(C)(C)C(O)C(=O)OCC(F)(F)F + [H] | 426.4
O-H: CC(C)(C)C([O])C(=O)OCC(F)(F)F + [H] | 455.7
C-F: CC(C)(C)C(O)C(=O)OC[C](F)F + [F] | 529.8

**O=C(CC(F)(F)F)OCc1ccccc1**

C-O: [O]C(=O)CC(F)(F)F + [CH2]c1ccccc1 | 329.5
C-H: O=C(CC(F)(F)F)O[CH]c1ccccc1 + [H] | 364.9
C-C: O=[C]OCc1ccccc1 + [CH2]C(F)(F)F | 386.4
C-C: [CH2]C(=O)OCc1ccccc1 + F[C](F)F | 391.7
C-H: O=C([CH]C(F)(F)F)OCc1ccccc1 + [H] | 419.1
C-O: O=[C]CC(F)(F)F + [O]Cc1ccccc1 | 419.8
C-C: [CH2]OC(=O)CC(F)(F)F + [c]1ccccc1 | 428.8
C-H: O=C(CC(F)(F)F)OCc1[c]cccc1 + [H] | 472.0
C-H: O=C(CC(F)(F)F)OCc1cc[c]cc1 + [H] | 472.3
C-H: O=C(CC(F)(F)F)OCc1c[c]ccc1 + [H] | 472.4
C-F: O=C(C[C](F)F)OCc1ccccc1 + [F] | 530.0

**CCOc1ccnc(SCc2cc3ncncc3o2)n1**

C-S: CCOc1ccnc([S])n1 + [CH2]c1cc2ncncc2o1 | 263.6
C-O: [CH2]C + [O]c1ccnc(SCc2cc3ncncc3o2)n1 | 339.4
C-H: CCOc1ccnc(S[CH]c2cc3ncncc3o2)n1 + [H] | 352.2
C-S: CCOc1ccn[c]n1 + [S]Cc1cc2ncncc2o1 | 374.0
C-C: [CH3] + [CH2]Oc1ccnc(SCc2cc3ncncc3o2)n1 | 380.0
C-H: C[CH]Oc1ccnc(SCc2cc3ncncc3o2)n1 + [H] | 409.2
C-C: [CH2]Sc1nccc(OCC)n1 + [c]1cc2ncncc2o1 | 446.0
C-H: CCOc1ccnc(SCc2cc3ncn[c]c3o2)n1 + [H] | 446.0
C-O: CC[O] + [c]1ccnc(SCc2cc3ncncc3o2)n1 | 449.4
C-H: CCOc1c[c]nc(SCc2cc3ncncc3o2)n1 + [H] | 452.9
C-H: CCOc1ccnc(SCc2cc3n[c]ncc3o2)n1 + [H] | 458.5
C-H: CCOc1[c]cnc(SCc2cc3ncncc3o2)n1 + [H] | 488.3
C-H: CCOc1ccnc(SCc2[c]c3ncncc3o2)n1 + [H] | 509.1